# Calculated isomers of C5H8O2S2 (gas phase, 298.15 K, machine-learned potential, ±0.8 kJ/mol)

isomer	enthalpy above the lowest of these (kJ/mol)
CS[C@H]1C[C@H](S)OC1=O	0.0
CS[C@H]1C[C@@H](S)OC1=O	1.6